## Electron affinities of radicals (calculated, isolated molecules, 298.15 K, ±2 kJ/mol)

radical,anion,electron affinity (kJ/mol)
OB(O)C1CCC2CCC[N]C2CC1,OB(O)C1CCC2CCC[N-]C2CC1,93.2
[O]B(O)C1CCC2CCCNC2CC1,[O-]B(O)C1CCC2CCCNC2CC1,300.6
[O]B(O)C1CCCC1Cl,[O-]B(O)C1CCCC1Cl,308.6